# Computed reaction enthalpies from bond strengths (isolated molecules, 298.15 K, bond dissociation enthalpies in kcal/mol, ±0.4 kcal/mol)

COCC=CN + F -> NC=CCF + CO
Broken: C-O in COCC=CN 69.1, F-H in F 136.3
Formed: C-F in NC=CCF 95.8, O-H in CO 104.7
ΔH = 205.4 - 200.5 = 4.9 kcal/mol

Cc1ccc(C=CN)cc1 + F -> NF + C=Cc1ccc(C)cc1
Broken: N-C in Cc1ccc(C=CN)cc1 102.3, F-H in F 136.3
Formed: N-F in NF 69.7, C-H in C=Cc1ccc(C)cc1 110.9
ΔH = 238.6 - 180.6 = 58.0 kcal/mol

NC=CC(N)=O + [H][H] -> C=CC(N)=O + N
Broken: C-N in NC=CC(N)=O 110.4, H-H in [H][H] 104.1
Formed: C-H in C=CC(N)=O 110.9, N-H in N 107.2
ΔH = 214.5 - 218.1 = -3.6 kcal/mol

NC=CC1CCC1 + S -> NS + C=CC1CCC1
Broken: N-C in NC=CC1CCC1 101.6, S-H in S 90.9
Formed: N-S in NS 66.6, C-H in C=CC1CCC1 111.1
ΔH = 192.5 - 177.7 = 14.8 kcal/mol

NC=CCl + CCl -> CN + ClC=CCl
Broken: N-C in NC=CCl 105.1, C-Cl in CCl 83.6
Formed: N-C in CN 84.2, C-Cl in ClC=CCl 94.3
ΔH = 188.7 - 178.5 = 10.2 kcal/mol